Conformers (computed, gas phase, atoms numbered as in the SMILES, hydrogens last, ±0.4 kJ/mol):

c1cc2c(c(CC[C@H]3C[C@H]4CCN[C@@H]4CCN3)c1)CCC2

| conformer | shape | ΔE (kJ/mol) |
| --- | --- | --- |
| 1 | C4-C5-C6-C7 -75°; C5-C6-C7-C8 170°; C6-C7-C8-C9 169° | 0.0 |
| 2 | C4-C5-C6-C7 109°; C5-C6-C7-C8 -64°; C6-C7-C8-C9 167° | 0.0 |
| 3 | C4-C5-C6-C7 -107°; C5-C6-C7-C8 61°; C6-C7-C8-C9 158° | 1.7 |
| 4 | C4-C5-C6-C7 -79°; C5-C6-C7-C8 -60°; C6-C7-C8-C9 174° | 2.6 |
| 5 | C4-C5-C6-C7 -109°; C5-C6-C7-C8 60°; C6-C7-C8-C9 67° | 3.2 |

c1cc2c(c(CC[C@H]3C[C@@H]4CCN[C@H]4CCN3)c1)CCC2

| conformer | shape | ΔE (kJ/mol) |
| --- | --- | --- |
| 1 | C4-C5-C6-C7 -106°; C5-C6-C7-C8 57°; C6-C7-C8-C9 153° | 0.0 |
| 2 | C4-C5-C6-C7 120°; C5-C6-C7-C8 -54°; C6-C7-C8-C9 172° | 1.0 |
| 3 | C4-C5-C6-C7 -80°; C5-C6-C7-C8 174°; C6-C7-C8-C9 163° | 2.2 |
| 4 | C4-C5-C6-C7 -79°; C5-C6-C7-C8 -65°; C6-C7-C8-C9 170° | 4.3 |
| 5 | C4-C5-C6-C7 63°; C5-C6-C7-C8 52°; C6-C7-C8-C9 58° | 8.2 |

c1cc2c(c(CC[C@H]3CCNC3)c1)CC2

| conformer | shape | ΔE (kJ/mol) |
| --- | --- | --- |
| 1 | C4-C5-C6-C7 -66°; C5-C6-C7-C8 -59°; C6-C7-C8-C9 180° | 0.0 |
| 2 | C4-C5-C6-C7 68°; C5-C6-C7-C8 59°; C6-C7-C8-C9 65° | 0.0 |
| 3 | C4-C5-C6-C7 -112°; C5-C6-C7-C8 62°; C6-C7-C8-C9 65° | 0.4 |
| 4 | C4-C5-C6-C7 78°; C5-C6-C7-C8 -178°; C6-C7-C8-C9 -180° | 0.9 |
| 5 | C4-C5-C6-C7 -84°; C5-C6-C7-C8 -178°; C6-C7-C8-C9 178° | 2.3 |

c1cc2c(c(CO[C@H]3CC[C@H]4CCCCCC[C@H]4C3)c1)CCC2

| conformer | shape | ΔE (kJ/mol) |
| --- | --- | --- |
| 1 | C4-C5-C6-O7 -59°; C5-C6-O7-C8 -91°; C6-O7-C8-C9 76°; O7 on C8 axial; C12 on C11 equatorial; C17 on C18 axial | 0.0 |
| 2 | C4-C5-C6-O7 -58°; C5-C6-O7-C8 -61°; C6-O7-C8-C9 175° | 11.4 |
| 3 | C4-C5-C6-O7 53°; C5-C6-O7-C8 62°; C6-O7-C8-C9 78° | 11.5 |
| 4 | C4-C5-C6-O7 -71°; C5-C6-O7-C8 -179°; C6-O7-C8-C9 172° | 14.1 |
| 5 | C4-C5-C6-O7 -117°; C5-C6-O7-C8 67°; C6-O7-C8-C9 81° | 15.0 |

c1cc2c(c(CO[C@H]3CC[C@@H]4CCCCCC[C@H]4C3)c1)CCC2

| conformer | shape | ΔE (kJ/mol) |
| --- | --- | --- |
| 1 | C4-C5-C6-O7 55°; C5-C6-O7-C8 61°; C6-O7-C8-C9 71°; O7 on C8 equatorial; C12 on C11 equatorial; C17 on C18 equatorial | 0.0 |
| 2 | C4-C5-C6-O7 -64°; C5-C6-O7-C8 -62°; C6-O7-C8-C9 169°; O7 on C8 equatorial; C12 on C11 equatorial; C17 on C18 equatorial | 1.0 |
| 3 | C4-C5-C6-O7 63°; C5-C6-O7-C8 65°; C6-O7-C8-C9 131°; O7 on C8 equatorial; C12 on C11 equatorial; C17 on C18 equatorial | 1.5 |
| 4 | C4-C5-C6-O7 -156°; C5-C6-O7-C8 76°; C6-O7-C8-C9 81°; O7 on C8 equatorial; C12 on C11 equatorial; C17 on C18 equatorial | 4.1 |
| 5 | C4-C5-C6-O7 -68°; C5-C6-O7-C8 -176°; C6-O7-C8-C9 166°; O7 on C8 equatorial; C12 on C11 equatorial; C17 on C18 equatorial | 5.1 |

c1cc2c(c(CO[C@H]3CC[C@@H]4CCCCCC[C@@H]4C3)c1)CCC2

| conformer | shape | ΔE (kJ/mol) |
| --- | --- | --- |
| 1 | C4-C5-C6-O7 -64°; C5-C6-O7-C8 -61°; C6-O7-C8-C9 168°; O7 on C8 equatorial; C12 on C11 equatorial; C17 on C18 axial | 0.0 |
| 2 | C4-C5-C6-O7 -57°; C5-C6-O7-C8 -52°; C6-O7-C8-C9 175°; O7 on C8 equatorial; C12 on C11 equatorial; C17 on C18 axial | 0.0 |
| 3 | C4-C5-C6-O7 -72°; C5-C6-O7-C8 -179°; C6-O7-C8-C9 159°; O7 on C8 equatorial; C12 on C11 equatorial; C17 on C18 axial | 5.2 |
| 4 | C4-C5-C6-O7 -72°; C5-C6-O7-C8 -170°; C6-O7-C8-C9 167°; O7 on C8 equatorial; C12 on C11 equatorial; C17 on C18 axial | 5.8 |
| 5 | C4-C5-C6-O7 -62°; C5-C6-O7-C8 -58°; C6-O7-C8-C9 171°; O7 on C8 equatorial; C12 on C11 equatorial; C17 on C18 axial | 10.8 |